# Conformers, computed (isolated molecules, atoms numbered as in the SMILES, hydrogens last, from a machine-learned potential, ±0.1 kcal/mol)

## CS(=O)(=O)[C@@H]1CCC[C@@H]([C@H](F)C(=O)[C@H]2CCOC2)N1

conformer  shape                                                                                                                                                    energy above the lowest (kcal/mol)
1          C1-S2-C5-C6 -175°; C8-C9-C10-F11 -46°; C9-C10-C12-O13 -55°; C10-C12-C14-C15 67°; S2 on C5 axial; C10 on C9 equatorial; hydrogen bond N19-H···O13 2.08 Å  0.00
2          C1-S2-C5-C6 -73°; C8-C9-C10-F11 -172°; C9-C10-C12-O13 -78°; C10-C12-C14-C15 89°; S2 on C5 axial; C10 on C9 equatorial                                    1.06
3          C1-S2-C5-C6 -75°; C8-C9-C10-F11 -174°; C9-C10-C12-O13 -67°; C10-C12-C14-C15 165°; S2 on C5 axial; C10 on C9 equatorial                                   1.93
4          C1-S2-C5-C6 -177°; C8-C9-C10-F11 -152°; C9-C10-C12-O13 -50°; C10-C12-C14-C15 174°                                                                        3.30
5          C1-S2-C5-C6 -171°; C8-C9-C10-F11 57°; C9-C10-C12-O13 -64°; C10-C12-C14-C15 74°; S2 on C5 axial; C10 on C9 equatorial                                     3.76

## CS(=O)(=O)[C@@H]1CCC[C@H]([C@@H](F)C(=O)[C@@H]2CCOC2)N1

conformer  shape                                                                                                                       energy above the lowest (kcal/mol)
1          C1-S2-C5-C6 59°; C8-C9-C10-F11 -56°; C9-C10-C12-O13 52°; C10-C12-C14-C15 -176°; S2 on C5 equatorial; C10 on C9 equatorial   0.00
2          C1-S2-C5-C6 -172°; C8-C9-C10-F11 -62°; C9-C10-C12-O13 63°; C10-C12-C14-C15 -79°; S2 on C5 equatorial; C10 on C9 equatorial  0.66
3          C1-S2-C5-C6 -171°; C8-C9-C10-F11 154°; C9-C10-C12-O13 57°; C10-C12-C14-C15 -69°; S2 on C5 equatorial; C10 on C9 equatorial  1.43
4          C1-S2-C5-C6 -76°; C8-C9-C10-F11 171°; C9-C10-C12-O13 80°; C10-C12-C14-C15 -89°; S2 on C5 equatorial; C10 on C9 equatorial   1.79
5          C1-S2-C5-C6 -172°; C8-C9-C10-F11 155°; C9-C10-C12-O13 56°; C10-C12-C14-C15 64°; S2 on C5 equatorial; C10 on C9 equatorial   2.70

## CCc1cccc(/C=C\C[N+](=O)[O-])c1

conformer  shape                                                                        energy above the lowest (kcal/mol)
1          C1-C2-C3-C4 -108°; C6-C7-C8-C9 137°; C8-C9-C10-N11 112°; C9-C10-N11-O12 73°  0.00
2          C1-C2-C3-C4 84°; C6-C7-C8-C9 139°; C8-C9-C10-N11 112°; C9-C10-N11-O12 78°    0.23
3          C1-C2-C3-C4 81°; C6-C7-C8-C9 -43°; C8-C9-C10-N11 112°; C9-C10-N11-O12 76°    0.49
4          C1-C2-C3-C4 91°; C6-C7-C8-C9 43°; C8-C9-C10-N11 -112°; C9-C10-N11-O12 104°   0.52

## O=S(=O)(Nc1nncc2ccccc12)[C@@H]1CCNCN1

conformer  shape                                                                                                  energy above the lowest (kcal/mol)
1          O1-S2-N4-C5 -39°; S2-N4-C5-N6 -98°; O1-S2-C15-C16 -57°; S2 on C15 equatorial                           0.00
2          O1-S2-N4-C5 -160°; S2-N4-C5-N6 104°; O1-S2-C15-C16 -50°; S2 on C15 equatorial                          0.88
3          O1-S2-N4-C5 17°; S2-N4-C5-N6 63°; O1-S2-C15-C16 73°; S2 on C15 axial; hydrogen bond N20-H···N6 2.21 Å  2.15
4          O1-S2-N4-C5 -167°; S2-N4-C5-N6 -46°; O1-S2-C15-C16 52°; S2 on C15 axial                                2.78
5          O1-S2-N4-C5 -22°; S2-N4-C5-N6 -52°; O1-S2-C15-C16 32°; S2 on C15 axial                                 4.26

## C=C[C@H](C[C@H](C=C)C(N)=O)c1ccc(F)cc1

conformer  shape                                                                                         energy above the lowest (kcal/mol)
1          C1-C2-C3-C4 4°; C2-C3-C4-C5 177°; C3-C4-C5-C6 -63°; C4-C5-C6-C7 126°; C4-C5-C8-N9 158°        0.00
2          C1-C2-C3-C4 130°; C2-C3-C4-C5 175°; C3-C4-C5-C6 -62°; C4-C5-C6-C7 122°; C4-C5-C8-N9 156°      0.10
3          C1-C2-C3-C4 9°; C2-C3-C4-C5 72°; C3-C4-C5-C6 -161°; C4-C5-C6-C7 120°; C4-C5-C8-N9 179°        0.76
4          C1-C2-C3-C4 -113°; C2-C3-C4-C5 -178°; C3-C4-C5-C6 -155°; C4-C5-C6-C7 119°; C4-C5-C8-N9 -132°  1.16
5          C1-C2-C3-C4 -113°; C2-C3-C4-C5 63°; C3-C4-C5-C6 -173°; C4-C5-C6-C7 -110°; C4-C5-C8-N9 -146°   1.57

## N#Cc1cc(C#Cc2coc(O)n2)nc([N+](=O)[O-])c1

conformer  shape                                      energy above the lowest (kcal/mol)
1          O10-C11-O12-H22 -180°; N14-C15-N16-O17 0°  0.00
2          O10-C11-O12-H22 180°; N14-C15-N16-O17 3°   1.28
3          O10-C11-O12-H22 0°; N14-C15-N16-O17 178°   2.29